# Calculated reaction enthalpies from bond strengths (gas phase, 298.15 K, bond dissociation enthalpies in kJ/mol, machine-learned potential, ±2 kJ/mol)

Cc1nnc(C#N)s1 + OO -> Cc1nnc(O)s1 + N#CO: ΔH -223.0 kJ/mol
  broken: C-C in Cc1nnc(C#N)s1 536.1, O-O in OO 209.5
  formed: C-O in Cc1nnc(O)s1 476.7, C-O in N#CO 491.9